**Effects of one substituent (computed, gas phase, 298.15 K, ±2 kJ/mol)**

**Bond dissociation enthalpy**

substituent: molecule | product | bond dissociation enthalpy (kJ/mol)
carboxy: CCNS(=O)(=O)c1cccc(C(=O)O)c1 | C[CH]NS(=O)(=O)c1cccc(C(=O)O)c1 + [H] | 395
chloro: CCNS(=O)(=O)c1cccc(Cl)c1 | C[CH]NS(=O)(=O)c1cccc(Cl)c1 + [H] | 395
bromo: CCNS(=O)(=O)c1cccc(Br)c1 | C[CH]NS(=O)(=O)c1cccc(Br)c1 + [H] | 395
methylsulfonyl: CCNS(=O)(=O)c1cccc(S(C)(=O)=O)c1 | C[CH]NS(=O)(=O)c1cccc(S(C)(=O)=O)c1 + [H] | 395
acetoxy: CCNS(=O)(=O)c1cccc(OC(C)=O)c1 | C[CH]NS(=O)(=O)c1cccc(OC(C)=O)c1 + [H] | 397
cyano: CCNS(=O)(=O)c1cccc(C#N)c1 | C[CH]NS(=O)(=O)c1cccc(C#N)c1 + [H] | 395
nitro: CCNS(=O)(=O)c1cccc([N+](=O)[O-])c1 | C[CH]NS(=O)(=O)c1cccc([N+](=O)[O-])c1 + [H] | 395
hydroxymethyl: CCNS(=O)(=O)c1cccc(CO)c1 | C[CH]NS(=O)(=O)c1cccc(CO)c1 + [H] | 395
acetamido: CCNS(=O)(=O)c1cccc(NC(C)=O)c1 | C[CH]NS(=O)(=O)c1cccc(NC(C)=O)c1 + [H] | 395
fluoro: CCNS(=O)(=O)c1cccc(F)c1 | C[CH]NS(=O)(=O)c1cccc(F)c1 + [H] | 395
methyl: CCNS(=O)(=O)c1cccc(C)c1 | C[CH]NS(=O)(=O)c1cccc(C)c1 + [H] | 395
mercapto: CCNS(=O)(=O)c1cccc(S)c1 | C[CH]NS(=O)(=O)c1cccc(S)c1 + [H] | 395
H: CCNS(=O)(=O)c1ccccc1 | C[CH]NS(=O)(=O)c1ccccc1 + [H] | 395
carbamoyl: CCNS(=O)(=O)c1cccc(C(N)=O)c1 | C[CH]NS(=O)(=O)c1cccc(C(N)=O)c1 + [H] | 395
dimethylamino: CCNS(=O)(=O)c1cccc(N(C)C)c1 | C[CH]NS(=O)(=O)c1cccc(N(C)C)c1 + [H] | 395
isopropyl: CCNS(=O)(=O)c1cccc(C(C)C)c1 | C[CH]NS(=O)(=O)c1cccc(C(C)C)c1 + [H] | 395
ethynyl: C#Cc1cccc(S(=O)(=O)NCC)c1 | C#Cc1cccc(S(=O)(=O)N[CH]C)c1 + [H] | 395
vinyl: C=Cc1cccc(S(=O)(=O)NCC)c1 | C=Cc1cccc(S(=O)(=O)N[CH]C)c1 + [H] | 396
phenyl: CCNS(=O)(=O)c1cccc(-c2ccccc2)c1 | C[CH]NS(=O)(=O)c1cccc(-c2ccccc2)c1 + [H] | 395
hydroxy: CCNS(=O)(=O)c1cccc(O)c1 | C[CH]NS(=O)(=O)c1cccc(O)c1 + [H] | 395

**Deprotonation enthalpy**

substituent: molecule | product | deprotonation enthalpy (kJ/mol)
acetyl: CC(=O)C(N)C(=O)OCCN | CC(=O)[C-](N)C(=O)OCCN | 1425
isopropyl: CC(C)C(N)C(=O)OCCN | CC(C)[C-](N)C(=O)OCCN | 1546
tert-butyl: CC(C)(C)C(N)C(=O)OCCN | CC(C)(C)[C-](N)C(=O)OCCN | 1550
bromo: NCCOC(=O)C(N)Br | NCCOC(=O)[C-](N)Br | 1525
methoxycarbonyl: COC(=O)C(N)C(=O)OCCN | COC(=O)[C-](N)C(=O)OCCN | 1450
nitro: NCCOC(=O)C(N)[N+](=O)[O-] | NCCOC(=O)[C-](N)[N+](=O)[O-] | 1411
formyl: NCCOC(=O)C(N)C=O | NCCOC(=O)[C-](N)C=O | 1411
hydroxy: NCCOC(=O)C(N)O | NCCOC(=O)[C-](N)O | 1548
carboxy: NCCOC(=O)C(N)C(=O)O | NCCOC(=O)[C-](N)C(=O)O | 1407
benzyl: NCCOC(=O)C(N)Cc1ccccc1 | NCCOC(=O)[C-](N)Cc1ccccc1 | 1530
phenyl: NCCOC(=O)C(N)c1ccccc1 | NCCOC(=O)[C-](N)c1ccccc1 | 1475
mercapto: NCCOC(=O)C(N)S | NCCOC(=O)[C-](N)S | 1507
fluoro: NCCOC(=O)C(N)F | NCCOC(=O)[C-](N)F | 1557
H: NCCOC(=O)CN | N[CH-]C(=O)OCCN | 1536
ethyl: CCC(N)C(=O)OCCN | CC[C-](N)C(=O)OCCN | 1536
acetamido: CC(=O)NC(N)C(=O)OCCN | CC(=O)N[C-](N)C(=O)OCCN | 1500
hydroxymethyl: NCCOC(=O)C(N)CO | NCCOC(=O)[C-](N)CO | 1518
cyclopropyl: NCCOC(=O)C(N)C1CC1 | NCCOC(=O)[C-](N)C1CC1 | 1532
vinyl: C=CC(N)C(=O)OCCN | C=C[C-](N)C(=O)OCCN | 1471
carbamoyl: NCCOC(=O)C(N)C(N)=O | NCCOC(=O)[C-](N)C(N)=O | 1452